**Proton affinities of CN1CC(Cl)CC1=O (calculated, gas phase, 298.15 K, ±1.9 kJ/mol)**

| ion formed | atom | proton affinity (kJ/mol) |
| --- | --- | --- |
| CN1CC(Cl)CC1=[OH+] | O | 892 |